Conformers, computed (gas phase, atoms numbered as in the SMILES, hydrogens last, ±0.4 kJ/mol)

COC(CO)(OC)Oc1ccccc1

conformer: shape | energy above the lowest (kJ/mol)
1: C1-O2-C3-C4 175°; O2-C3-C4-O5 -68°; C3-C4-O5-H20 48°; O2-C3-O6-C7 171°; O2-C3-O8-C9 -71° | 0.00
2: C1-O2-C3-C4 -55°; O2-C3-C4-O5 -48°; C3-C4-O5-H20 -47°; O2-C3-O6-C7 59°; O2-C3-O8-C9 178° | 1.73
3: C1-O2-C3-C4 59°; O2-C3-C4-O5 57°; C3-C4-O5-H20 3°; O2-C3-O6-C7 179°; O2-C3-O8-C9 -57° | 2.61
4: C1-O2-C3-C4 -178°; O2-C3-C4-O5 70°; C3-C4-O5-H20 27°; O2-C3-O6-C7 173°; O2-C3-O8-C9 72°; hydrogen bond O5-H···O6 2.17 Å | 4.22
5: C1-O2-C3-C4 58°; O2-C3-C4-O5 -79°; C3-C4-O5-H20 -50°; O2-C3-O6-C7 159°; O2-C3-O8-C9 -48° | 6.83

CC(C)C/C=C\CO

1: C1-C2-C4-C5 65°; C2-C4-C5-C6 -113°; C5-C6-C7-O8 119°; C6-C7-O8-H22 -56° | 0.00
2: C1-C2-C4-C5 -170°; C2-C4-C5-C6 -108°; C5-C6-C7-O8 -121°; C6-C7-O8-H22 53° | 0.17
3: C1-C2-C4-C5 65°; C2-C4-C5-C6 -106°; C5-C6-C7-O8 114°; C6-C7-O8-H22 -57° | 2.49
4: C1-C2-C4-C5 177°; C2-C4-C5-C6 -98°; C5-C6-C7-O8 121°; C6-C7-O8-H22 -53° | 3.48